Proton affinity by substituent, calculated (isolated molecules, 298.15 K, ±1.9 kJ/mol):

substituent,molecule,product,proton affinity (kJ/mol)
trifluoromethyl,FC(F)(F)N1CCN(Cl)CC1,FC(F)(F)N1CC[NH+](Cl)CC1,856
fluoro,FN1CCN(Cl)CC1,FN1CC[NH+](Cl)CC1,859
carboxy,O=C(O)N1CCN(Cl)CC1,O=C(O)N1CC[NH+](Cl)CC1,865
acetyl,CC(=O)N1CCN(Cl)CC1,CC(=O)N1CC[NH+](Cl)CC1,867
vinyl,C=CN1CCN(Cl)CC1,C=CN1CC[NH+](Cl)CC1,880
methylthio,CSN1CCN(Cl)CC1,CSN1CC[NH+](Cl)CC1,882
hydroxy,ON1CCN(Cl)CC1,ON1CC[NH+](Cl)CC1,883
amino,NN1CCN(Cl)CC1,NN1CC[NH+](Cl)CC1,884
phenyl,ClN1CCN(c2ccccc2)CC1,Cl[NH+]1CCN(c2ccccc2)CC1,889
methoxy,CON1CCN(Cl)CC1,CON1CC[NH+](Cl)CC1,891
dimethylamino,CN(C)N1CCN(Cl)CC1,CN(C)N1CC[NH+](Cl)CC1,894
isopropyl,CC(C)N1CCN(Cl)CC1,CC(C)N1CC[NH+](Cl)CC1,900